Computed tautomeric equilibria (isolated molecules, 298.15 K, machine-learned potential, ±3 kJ/mol):

tautomer A	tautomer B	ΔH (A to B) (kJ/mol)	ΔG (A to B) (kJ/mol)
OC(=NCC1CC1)c1cccc(F)c1	O=C(NCC1CC1)c1cccc(F)c1	-59.1	-60.6
O=CC1=CC(C=O)OC1=Cc1ccccc1	O=Cc1cc(C=O)c(Cc2ccccc2)o1	-78.9	-77.7
O=Cc1cc(=CO)c(=Cc2ccccc2)o1	O=Cc1cc(C=O)c(Cc2ccccc2)o1	-73.2	-73.6
O=CC1=CC(C=O)C(=Cc2ccccc2)O1	O=Cc1cc(C=O)c(Cc2ccccc2)o1	-84.3	-82.2
O=Cc1cc(=CO)oc1=Cc1ccccc1	O=Cc1cc(C=O)c(Cc2ccccc2)o1	-55.8	-56.4